Conformers (calculated, isolated molecules, atoms numbered as in the SMILES, hydrogens last, from a machine-learned potential, ±0.4 kJ/mol):

**OCc1csc(C(F)(F)F)n1**

conformer  shape                                                   relative energy (kJ/mol)
1          H12-O1-C2-C3 -53°; O1-C2-C3-C4 -124°; S5-C6-C7-F8 119°  0.00
2          H12-O1-C2-C3 -178°; O1-C2-C3-C4 1°; S5-C6-C7-F8 -1°     0.65
3          H12-O1-C2-C3 72°; O1-C2-C3-C4 14°; S5-C6-C7-F8 2°       1.62

**CC(C)(C)/C=C/[C@@H](O)C(F)F**

conformer  shape                                                                      relative energy (kJ/mol)
1          C1-C2-C5-C6 1°; C5-C6-C7-O8 -1°; C6-C7-O8-H24 -177°; C6-C7-C9-F10 62°      0.00
2          C1-C2-C5-C6 1°; C5-C6-C7-O8 12°; C6-C7-O8-H24 54°; C6-C7-C9-F10 58°        2.68
3          C1-C2-C5-C6 122°; C5-C6-C7-O8 121°; C6-C7-O8-H24 -44°; C6-C7-C9-F10 70°    4.91
4          C1-C2-C5-C6 120°; C5-C6-C7-O8 124°; C6-C7-O8-H24 169°; C6-C7-C9-F10 -176°  5.08
5          C1-C2-C5-C6 -2°; C5-C6-C7-O8 4°; C6-C7-O8-H24 68°; C6-C7-C9-F10 -73°       7.60

**CC(C)(C)/C=C\[C@@H](O)C(F)F**

conformer  shape                                                                       relative energy (kJ/mol)
1          C1-C2-C5-C6 144°; C5-C6-C7-O8 65°; C6-C7-O8-H24 47°; C6-C7-C9-F10 59°       0.00
2          C1-C2-C5-C6 -180°; C5-C6-C7-O8 124°; C6-C7-O8-H24 177°; C6-C7-C9-F10 -174°  0.12
3          C1-C2-C5-C6 146°; C5-C6-C7-O8 67°; C6-C7-O8-H24 177°; C6-C7-C9-F10 -177°    1.72
4          C1-C2-C5-C6 57°; C5-C6-C7-O8 134°; C6-C7-O8-H24 171°; C6-C7-C9-F10 -58°     3.05
5          C1-C2-C5-C6 -9°; C5-C6-C7-O8 143°; C6-C7-O8-H24 -56°; C6-C7-C9-F10 178°     4.24

**CSc1nnn([C@@H](O)c2ncn(CC(=O)[C@@H]3CCCN3)n2)n1**

conformer  shape                                                                                                                                                             relative energy (kJ/mol)
1          C1-S2-C3-N4 0°; N5-N6-C7-O8 112°; N6-C7-O8-H27 92°; N6-C7-C9-N10 71°; C11-N12-C13-C14 -53°; hydrogen bond O8-H···N21 2.21 Å                                       0.00
2          C1-S2-C3-N4 -2°; N5-N6-C7-O8 103°; N6-C7-O8-H27 98°; N6-C7-C9-N10 -109°; C11-N12-C13-C14 -85°; hydrogen bond O8-H···N10 2.14 Å; hydrogen bond N20-H···O15 2.24 Å  3.57
3          C1-S2-C3-N4 179°; N5-N6-C7-O8 104°; N6-C7-O8-H27 96°; N6-C7-C9-N10 64°; C11-N12-C13-C14 85°; hydrogen bond O8-H···N21 2.18 Å                                      4.45
4          C1-S2-C3-N4 -180°; N5-N6-C7-O8 104°; N6-C7-O8-H27 95°; N6-C7-C9-N10 65°; C11-N12-C13-C14 52°; hydrogen bond O8-H···N21 2.19 Å                                     7.78
5          C1-S2-C3-N4 178°; N5-N6-C7-O8 105°; N6-C7-O8-H27 95°; N6-C7-C9-N10 65°; C11-N12-C13-C14 54°; hydrogen bond O8-H···N21 2.18 Å                                      8.00